Conformers (computed, gas phase, atoms numbered as in the SMILES, hydrogens last, ±0.1 kcal/mol):

C[C@@H]1C[C@H](Cc2ccccc2)OC1=O

conformer: shape, relative energy (kcal/mol)
- 1: C3-C4-C5-C6 -53°; C4-C5-C6-C7 104°, 0.00
- 2: C3-C4-C5-C6 66°; C4-C5-C6-C7 78°, 0.06
- 3: C3-C4-C5-C6 -53°; C4-C5-C6-C7 103°, 0.21
- 4: C3-C4-C5-C6 175°; C4-C5-C6-C7 77°, 0.67

CP(C)[C@@]1(C(=O)O)CCS[C@H]1C#N

- 1: C1-P2-C4-C5 71°; P2-C4-C5-O6 97°; C4-C5-O7-H20 180°, 0.00
- 2: C1-P2-C4-C5 -144°; P2-C4-C5-O6 108°; C4-C5-O7-H20 179°, 1.06
- 3: C1-P2-C4-C5 95°; P2-C4-C5-O6 102°; C4-C5-O7-H20 178°, 1.80
- 4: C1-P2-C4-C5 -148°; P2-C4-C5-O6 -71°; C4-C5-O7-H20 -178°, 2.14
- 5: C1-P2-C4-C5 -75°; P2-C4-C5-O6 -101°; C4-C5-O7-H20 -179°, 2.75